Conformers of CC(=O)[C@@H]1C[C@H](NC(=O)[C@H]2NCNc3ccncc32)OO1 (calculated, isolated molecules, atoms numbered as in the SMILES, hydrogens last, ±0.1 kcal/mol):

conformer	shape	energy above the lowest (kcal/mol)
1	C1-C2-C4-C5 157°; C5-C6-N7-C8 145°; C6-N7-C8-O9 -7°; N7-C8-C10-N11 11°	0.00
2	C1-C2-C4-C5 120°; C5-C6-N7-C8 -53°; C6-N7-C8-O9 10°; N7-C8-C10-N11 26°; hydrogen bond N7-H···N11 2.13 Å	1.00
3	C1-C2-C4-C5 -119°; C5-C6-N7-C8 158°; C6-N7-C8-O9 -13°; N7-C8-C10-N11 142°; hydrogen bond N7-H···O3 2.08 Å	2.45
4	C1-C2-C4-C5 158°; C5-C6-N7-C8 150°; C6-N7-C8-O9 -7°; N7-C8-C10-N11 22°	3.16
5	C1-C2-C4-C5 82°; C5-C6-N7-C8 75°; C6-N7-C8-O9 -8°; N7-C8-C10-N11 5°	4.35